## Electron affinities of radicals, computed (gas phase, 298.15 K, ±2 kJ/mol)

| radical | anion | electron affinity (kJ/mol) |
| --- | --- | --- |
| CSCOC(=O)[C](O)C(=O)O | CSCOC(=O)[C-](O)C(=O)O | 249 |
| CSCOC(=O)C(O)C([O])=O | CSCOC(=O)C(O)C(=O)[O-] | 428 |
| CN(C)C1=CC=C(OC(F)(F)F)[N]1 | CN(C)c1ccc(OC(F)(F)F)[n-]1 | 179 |
| [C]#CN1CCCCC1=O | [C-]#CN1CCCCC1=O | 260 |
| C#CN1CCC[CH]C1=O | C#CN1CCC[CH-]C1=O | 169 |
| [O]CC(Br)CCl | [O-]CC(Br)CCl | 259 |
| N#CC1=NC(C(F)(F)F)=C[N]1 | N#Cc1nc(C(F)(F)F)c[n-]1 | 409 |
| COC(=O)c1ccc([NH])[nH]1 | COC(=O)c1ccc([NH-])[nH]1 | 169 |
| COC(=O)C1=CC=C(N)[N]1 | COC(=O)c1ccc(N)[n-]1 | 208 |
| N#CC(=O)[CH]CC=O | N#CC(=O)[CH-]CC=O | 302 |
| N#CC(=O)C[CH]C=O | N#CC(=O)C[CH-]C=O | 256 |